Calculated positions (Å), relaxed molecules. Atoms in no particular order

H1: at (2.286, -3.596, 0.685)
C2: at (0.516, -1.057, 0.415)
H3: at (-1.342, 1.921, 2.538)
C4: at (-2.132, 0.458, -1.131)
H5: at (2.574, -0.264, -1.002)
C6: at (-0.667, 3.080, -0.451)
H7: at (-0.191, 3.047, -1.431)
C8: at (1.441, -3.257, 0.084)
H9: at (-3.075, 0.979, -1.311)
H10: at (-1.550, 3.715, -0.526)
H11: at (-2.903, 2.005, 1.720)
H12: at (0.514, -3.509, 0.588)
H13: at (-2.204, 0.431, 2.137)
H14: at (-1.608, 0.387, -2.085)
H15: at (0.034, 3.547, 0.242)
H16: at (3.564, -1.433, -0.132)
C17: at (0.574, 0.473, 0.358)
H18: at (1.483, -3.752, -0.886)
C19: at (-1.974, 1.438, 1.792)
N20: at (1.503, -1.819, -0.090)
Si21: at (-1.121, 1.373, 0.140)
C22: at (2.683, -1.314, -0.763)
O23: at (-0.485, -1.497, 0.977)
O24: at (1.606, 1.078, 0.597)
H25: at (2.833, -1.881, -1.682)
H26: at (-2.358, -0.549, -0.785)

Bonds of each atom but hydrogen, with their lengths:
C2: C17 1.532, N20 1.345, O23 1.229
C4: H9 1.092, H14 1.091, Si21 1.864, H26 1.089
C6: H7 1.090, H10 1.090, H15 1.091, Si21 1.863
C8: H1 1.091, H12 1.085, H18 1.090, N20 1.450
C17: C2 1.532, Si21 1.931, O24 1.220
C19: H3 1.091, H11 1.091, H13 1.089, Si21 1.860
N20: C2 1.345, C8 1.450, C22 1.449
Si21: C4 1.864, C6 1.863, C17 1.931, C19 1.860
C22: H5 1.082, H16 1.090, N20 1.449, H25 1.090
O23: C2 1.229
O24: C17 1.220

Double bonds: C2=O23, C17=O24

SMILES: CN(C)C(=O)C(=O)[Si](C)(C)C

Atoms in the order of the SMILES: C8, N20, C22, C2, O23, C17, O24, Si21, C19, C4, C6


F1: at (-0.998, -3.258, 0.625)
C2: at (-1.282, 2.251, -1.802)
H3: at (-1.809, 2.738, -2.610)
H4: at (0.548, 0.802, 2.369)
C5: at (-1.284, 0.760, 0.093)
H6: at (-1.803, 0.078, 0.752)
C7: at (0.874, -1.843, 0.524)
H8: at (0.585, -3.606, 1.771)
C9: at (0.349, -3.230, 0.777)
F10: at (0.878, -4.072, -0.148)
H11: at (1.814, 2.013, -0.447)
C12: at (0.076, 2.480, -1.618)
C13: at (0.753, 1.844, -0.582)
H14: at (1.886, 0.415, 1.279)
H15: at (0.483, -1.493, -0.436)
O16: at (0.446, -1.038, 1.594)
H17: at (0.609, 3.144, -2.284)
C18: at (0.803, 0.323, 1.425)
H19: at (-3.015, 1.201, -1.091)
H20: at (1.966, -1.883, 0.472)
C21: at (-1.959, 1.387, -0.947)
C22: at (0.079, 0.988, 0.283)

Bonds of each atom but hydrogen, with their lengths:
F1: C9 1.356
C2: H3 1.081, C12 1.389, C21 1.391
C5: H6 1.081, C21 1.389, C22 1.395
C7: C9 1.504, H15 1.094, O16 1.406, H20 1.094
C9: F1 1.356, C7 1.504, H8 1.089, F10 1.358
F10: C9 1.358
C12: C2 1.389, C13 1.391, H17 1.081
C13: H11 1.083, C12 1.391, C22 1.391
O16: C7 1.406, C18 1.417
C18: H4 1.089, H14 1.097, O16 1.417, C22 1.507
C21: C2 1.391, C5 1.389, H19 1.082
C22: C5 1.395, C13 1.391, C18 1.507

Aromatic bonds: C2:C12, C2:C21, C5:C21, C5:C22, C12:C13, C13:C22

SMILES: FC(F)COCc1ccccc1

Atoms in the order of the SMILES: F10, C9, F1, C7, O16, C18, C22, C5, C21, C2, C12, C13